Conformers of CC(=O)c1cc(N(C)C)cc(S(C)(=O)=O)c1, calculated (isolated molecules, atoms numbered as in the SMILES, hydrogens last, machine-learned potential, ±0.4 kJ/mol)

conformer: shape, ΔE (kJ/mol)
- 1: C1-C2-C4-C5 -178°; C5-C6-N7-C8 16°; C10-C11-S12-C13 -89°, 0.0
- 2: C1-C2-C4-C5 -5°; C5-C6-N7-C8 16°; C10-C11-S12-C13 -104°, 5.7
- 3: C1-C2-C4-C5 -4°; C5-C6-N7-C8 -166°; C10-C11-S12-C13 -103°, 6.0